Distorted molecules: calculated positions (Å), displacements from the relaxed shape (Å), forces (meV/Å, ±9) and work on the way back, half of force times distance (meV); atoms in the order of the SMILES, hydrogens last

OCC[C@@H](O)[C@H](O)Cc1ccc(Cl)cc1:

atom  x (Å)   y (Å)   z (Å)   dx (Å)  dy (Å)  dz (Å)  Fx (meV/Å)  Fy (meV/Å)  Fz (meV/Å)  work (meV)
O1    -3.140  -0.118  2.564   -0.031  -0.033  0.014   -116        2815        -3174       67
C2    -3.218  -0.644  1.190   -0.046  -0.032  -0.029  5231        4126        1077        202
C3    -1.959  -1.461  0.921   -0.017  -0.036  0.064   780         2615        -3235       157
C4    -0.597  -0.664  0.774   0.069   -0.066  -0.068  -4262       1219        3618        310
O5    -0.381  -0.084  2.114   -0.020  -0.020  -0.013  -136        570         985         11
C6    0.582   -1.485  0.448   0.034   -0.058  0.007   -103        115         -1006       9
O7    0.737   -2.480  1.410   -0.019  -0.011  0.032   4           -4812       -8497       110
C8    1.822   -0.615  0.350   0.009   -0.039  0.042   -323        71          -1364       31
C9    1.746   0.412   -0.722  0.040   -0.062  0.039   -744        4017        -195        143
C10   1.868   0.140   -2.074  -0.011  0.001   0.031   316         -502        -885        16
C11   1.711   1.063   -3.136  -0.029  -0.027  -0.028  -462        2026        1411        40
C12   1.392   2.431   -2.761  -0.033  0.035   -0.001  1217        -3787       -2784       85
Cl13  1.202   3.604   -4.018  -0.045  0.014   -0.014  -91         0           396         1
C14   1.337   2.698   -1.446  0.087   -0.061  -0.013  -2366       6243        2002        306
C15   1.460   1.877   -0.401  0.069   0.083   0.041   924         -6112       574         210
H16   -3.238  -0.808  3.134   0.026   -0.001  -0.029  -464        -2887       2288        38
H17   -4.001  -1.223  1.065   0.077   -0.015  -0.032  -4082       -2575       -485        130
H18   -3.258  0.273   0.507   -0.002  0.012   -0.064  -75         -1286       1030        41
H19   -1.897  -2.275  1.530   -0.072  -0.012  -0.017  399         -2085       1847        18
H20   -2.092  -1.812  -0.086  0.001   0.034   0.054   -318        -737        -697        32
H21   -0.840  0.202   0.165   -0.054  -0.017  0.044   535         -217        -823        31
H22   -1.214  0.233   2.616   -0.015  0.052   0.076   1514        -1107       -2002       116
H23   0.354   -1.955  -0.541  0.016   -0.043  -0.027  467         98          746         8
H24   0.754   -2.111  2.164   0.010   -0.065  -0.079  144         4275        8647        480
H25   2.649   -1.255  0.197   0.011   0.001   0.104   976         -775        -287        10
H26   2.005   -0.082  1.228   -0.005  0.026   -0.045  9           505         1787        34
H27   2.156   -0.875  -2.333  0.022   0.004   0.040   -156        -27         -150        5
H28   1.825   0.812   -4.187  -0.054  -0.016  -0.040  -3          -148        315         5
H29   0.947   3.788   -1.150  -0.062  0.006   0.032   1175        -2186       -808        56
H30   1.303   2.080   0.653   0.056   0.013   0.058   8           546         -331        6

Sum of the work: 2706 meV. Energy above the relaxed shape: 2676 meV

C=C[C@@H](OC/C=C\CC(=O)O)C(F)(F)F:

atom  x (Å)   y (Å)   z (Å)   dx (Å)  dy (Å)  dz (Å)  Fx (meV/Å)  Fy (meV/Å)  Fz (meV/Å)  work (meV)
C1    2.099   0.268   -0.025  0.015   0.037   -0.012  1466        -2706       -1674       29
C2    1.400   1.213   0.493   0.005   0.001   -0.073  -783        1698        4023        148
C3    0.112   1.701   -0.018  -0.022  -0.071  0.002   -482        1375        -1728       45
O4    -0.965  1.806   0.864   -0.042  -0.002  -0.049  1006        737         -121        19
C5    -1.345  0.563   1.256   0.041   0.048   -0.037  -2346       -2375       1491        133
C6    -2.005  -0.228  0.124   0.002   -0.024  -0.014  274         2523        1436        40
C7    -1.683  -1.394  -0.332  -0.018  0.009   0.008   1960        -2914       578         28
C8    -0.613  -2.364  0.240   -0.010  -0.059  0.039   -612        1379        191         34
C9    0.400   -2.703  -0.779  0.018   0.015   0.083   788         -1778       -2341       103
O10   0.516   -2.321  -1.928  0.087   -0.029  0.057   -582        917         842         15
O11   1.220   -3.707  -0.391  -0.028  -0.068  0.003   1839        -74         -995        25
C12   0.318   3.132   -0.442  -0.007  -0.082  0.022   -511        4002        668         155
F13   1.278   3.285   -1.320  0.012   0.005   0.092   651         -493        -448        18
F14   0.630   4.072   0.593   -0.078  0.070   0.051   -178        -2364       -989        101
F15   -0.776  3.711   -0.974  0.020   -0.010  -0.001  -16         -955        -18         -5
H16   1.684   -0.200  -0.938  -0.074  0.004   0.012   776         57          449         26
H17   3.038   -0.097  0.441   0.043   0.051   0.015   -814        294         -611        15
H18   1.698   1.627   1.502   -0.023  -0.027  0.002   -306        -144        -1300       -4
H19   -0.212  1.154   -0.948  -0.069  -0.053  -0.031  483         353         672         36
H20   -2.110  0.713   2.051   0.020   0.003   -0.012  395         -43         -470        -7
H21   -0.553  -0.014  1.744   0.020   0.043   0.001   186         122         -223        -4
H22   -2.771  0.324   -0.384  0.034   -0.013  -0.026  -302        253         -221        4
H23   -2.154  -1.744  -1.198  0.046   0.039   0.003   -739        -588        -1041       30
H24   -0.021  -1.871  1.014   0.006   -0.023  0.009   -241        -17         244         -1
H25   -1.007  -3.295  0.689   0.029   -0.077  0.072   27          498         -366        32
H26   1.905   -3.804  -1.160  0.056   0.039   -0.038  -1941       243         1950        87

Sum of the work: 1102 meV. Energy above the relaxed shape: 1105 meV